**Calculated geometry (gas phase, Å, at the energy minimum)**

**COc1ccc([C@@H]2C=C[C@H](Cl)C=C2)cc1, C13H13ClO**

Rotational constants (GHz): 1.084, 0.272, 0.237

28
COc1ccc([C@@H]2C=C[C@H](Cl)C=C2)cc1 C13H13ClO
H 3.4614 -2.1705 -2.1978
C -0.5566 1.2361 3.0814
H -3.3689 -0.6832 2.3971
C -2.3217 0.4901 1.0027
C 2.7597 -2.2717 -3.0276
C 1.3435 -0.5221 -2.3058
C 0.7107 0.6854 -2.5979
C 0.3562 -0.4861 -0.1111
O 2.1091 -1.0460 -3.3000
C -2.5324 -0.0218 2.2151
H 0.4568 2.4453 1.7077
C -0.0922 1.2935 -1.6459
H -1.5528 2.2973 0.2094
H -0.5790 2.2311 -1.8835
H 0.8609 1.1276 -3.5723
H 0.0806 1.5160 3.9096
H 0.2224 -0.9486 0.8596
H 3.3021 -2.5293 -3.9308
C -1.6380 0.2561 3.3712
H -2.9965 0.2421 0.1927
C -0.2819 0.7174 -0.3901
C -1.1631 1.3775 0.6584
C -0.3536 1.7445 1.8661
H 1.6471 -2.0436 -0.8037
C 1.1665 -1.1109 -1.0552
Cl -0.8699 -1.3168 3.9001
H -2.2097 0.5498 4.2491
H 2.0396 -3.0590 -2.7986

**COc1ccc([C@@H]2C=C[C@@H](Cl)C=C2)cc1, C13H13ClO**

Rotational constants (GHz): 2.215, 0.198, 0.195

28
COc1ccc([C@@H]2C=C[C@@H](Cl)C=C2)cc1 C13H13ClO
H 0.0522 2.5279 2.5259
H 2.5565 -1.0555 -0.6643
H -1.4824 -3.9576 -1.0657
O -1.1354 3.8529 0.4581
C 0.3295 0.6497 1.5312
C -0.4377 0.5144 -0.7288
C 0.6289 -1.5404 0.2919
C -0.9718 4.6245 1.6315
C -0.6890 2.5696 0.5008
C -0.5314 -2.4628 0.0629
H 0.7951 0.1975 2.3980
H 0.0510 -3.3691 -2.9842
H 1.0707 -1.7854 1.2647
H -0.5736 -0.0524 -1.6412
C 0.1664 -0.0971 0.3751
H -1.3457 -2.3976 0.7739
Cl 1.0550 -5.1880 -1.9511
H -1.3261 2.3066 -1.5222
C -0.0925 1.9792 1.6084
H 0.0822 4.7193 1.8975
H 2.4130 -2.6182 -2.5006
C -0.8606 1.8285 -0.6722
H -1.3772 5.6045 1.4043
C 0.4547 -3.4662 -1.9778
H -1.5193 4.1892 2.4694
C -0.6162 -3.3192 -0.9551
C 1.6909 -1.7003 -0.7550
C 1.6129 -2.5539 -1.7756

**C[Si](C)(C/C=N\O)[C@H]1CCc2ccc(/C=N/c3nnn[nH]3)cc2C1, C16H22N6OSi**

Rotational constants (GHz): 0.385, 0.093, 0.080

46
C[Si](C)(C/C=N\O)[C@H]1CCc2ccc(/C=N/c3nnn[nH]3)cc2C1 C16H22N6OSi
N -0.0167 -0.2174 4.6041
Si 0.2702 -0.9019 -3.3153
N 0.7602 -1.4758 7.7708
C -0.0961 0.3469 -1.9554
C -0.7534 1.2446 2.8520
H 0.4843 -0.7471 -5.7778
H -0.9054 0.1777 -5.2166
C -0.8983 -2.3571 -3.2131
C 2.0493 -1.5367 -3.1743
H 2.7206 -0.6813 -3.2588
N 2.8268 -1.8416 -0.8403
H -2.3343 2.9139 -1.3410
C -1.2907 2.4947 2.5363
H -0.7983 1.6570 4.9939
C 0.1591 -0.4081 5.9614
H 0.5473 -0.8846 -0.2795
C 2.3482 -2.2973 -1.9345
C -1.1826 1.9546 0.1772
H 1.0158 -2.3506 5.9282
C -1.3806 2.3893 -1.2544
N 0.2732 -0.3215 8.0897
C 0.1289 -0.0828 -4.9886
H -1.9388 -2.0341 -3.2772
H 2.1463 -3.3610 -1.8949
C -0.3227 -0.3074 -0.5904
H 3.4426 -0.2564 -0.0776
H 0.7949 0.9846 -1.8809
C -0.5247 0.9081 4.2492
H -0.6039 3.1212 -1.4963
C -0.4432 0.3560 1.8219
C -0.6541 0.6935 0.4900
H -1.2518 1.6573 -3.2660
H -1.9084 3.8105 0.9655
H 2.2123 -2.1882 -4.0361
H -0.7779 -2.9048 -2.2774
C -1.3020 1.2439 -2.2577
H -1.1555 -1.0151 -0.6687
H -0.7183 -3.0541 -4.0334
H -0.0254 -0.6100 2.0747
H -1.5379 3.1894 3.3285
C -1.4985 2.8388 1.2106
H -2.2162 0.6436 -2.2052
O 3.0518 -0.4516 -0.9322
H 0.7207 0.8330 -5.0323
N 0.6945 -1.5438 6.4331
N -0.1115 0.3718 6.9890

**C[Si](C)(C/C=N\O)[C@H]1CCc2ccc(/C=N\c3nnn[nH]3)cc2C1, C16H22N6OSi**

Rotational constants (GHz): 0.314, 0.163, 0.117

46
C[Si](C)(C/C=N\O)[C@H]1CCc2ccc(/C=N\c3nnn[nH]3)cc2C1 C16H22N6OSi
H 0.5312 -0.3148 2.4308
N 0.2958 -2.4072 4.5604
H 2.2521 0.5257 -2.1497
O -2.5360 1.1892 1.0944
N -1.0646 -0.4630 3.9686
H 1.2795 1.2690 0.0141
H -0.5989 -0.4310 -1.6793
H 1.2668 -0.1797 -3.4202
H -2.6242 0.9389 2.0257
H -1.5118 2.5372 -4.4833
C 2.1748 -3.1470 1.5595
H 0.9699 3.5083 -1.1364
H -0.3253 0.7360 0.4822
H -2.6557 3.0926 -1.9625
H -1.7643 0.8238 -4.1562
C 1.1247 -0.8113 0.4440
C 0.6731 3.3185 -2.1688
C 1.8116 -1.5682 -1.8763
H 0.2503 4.2423 -2.5677
C 1.4250 -0.1650 -2.3403
C 1.2981 -2.6030 3.7845
H 1.1271 -2.2910 -2.3306
C -1.0478 1.6420 -4.0664
H -1.5308 4.0318 0.0350
N -2.0725 2.5086 1.1623
C -1.8946 3.0114 -0.0005
C 1.0053 -1.0591 1.8091
C 0.5461 0.4645 -0.1115
H -2.7581 1.4940 -1.2195
N -1.9946 -2.4032 3.9051
Si -0.5582 1.9165 -2.2834
C -0.8402 -1.7506 4.1248
H -2.1955 -3.3858 3.9580
C 1.7470 -1.7539 -0.3792
H 2.8110 -1.8297 -2.2306
N -2.9457 -1.5142 3.5715
H 2.5889 -4.0505 1.9888
C -2.1257 2.3752 -1.3279
H -0.1836 1.3994 -4.6863
H 1.5751 3.0950 -2.7408
C 2.2843 -2.9083 0.2002
N -2.3744 -0.3625 3.6172
H 2.1007 -3.1891 4.2275
C 0.1853 0.3347 -1.5909
C 1.4910 -2.2363 2.3755
H 2.7881 -3.6299 -0.4309

**NC/C(=N/O)[C@H]1CO1, C4H8N2O2**

Rotational constants (GHz): 2.419, 1.943, 1.220

16
NC/C(=N/O)[C@H]1CO1 C4H8N2O2
H 0.0585 1.8124 0.6441
H -2.9880 -0.4304 -0.5482
H 1.0033 -2.9666 1.5125
C 0.8828 1.1275 0.4433
H 0.8817 1.5242 -1.5511
H 2.3027 0.9386 -1.0059
H -2.1554 0.8148 0.5200
C 0.3658 -0.2843 0.4011
N 0.9911 -1.1505 1.1037
H 1.5834 1.1993 1.2723
O 0.4282 -2.4336 0.9604
C -0.7932 -0.6154 -0.4635
O -1.2182 0.4331 -1.3443
N 1.5389 1.5631 -0.7833
H -0.8076 -1.6049 -0.8968
C -2.0738 0.0728 -0.2642

**CCc1nc(/C=N\c2ccccc2N(C)C)c[nH]1, C14H18N4**

Rotational constants (GHz): 0.726, 0.254, 0.235

36
CCc1nc(/C=N\c2ccccc2N(C)C)c[nH]1 C14H18N4
C -0.0530 -2.5086 2.8132
H -3.9127 1.5263 -2.6999
N 1.3642 1.1797 1.3998
H -3.2012 3.8861 -2.2470
H -1.2531 -0.6614 0.6132
C 0.0678 -0.1183 2.9683
H 4.0073 -0.3936 -0.5318
C -0.4324 -1.3295 3.4370
H 2.8718 -2.1754 -1.5534
H -0.4306 -3.4592 3.1626
H -3.0107 -0.3693 -1.1820
H 2.8793 -3.2100 -0.1186
H 1.0654 2.6972 0.1008
H -1.1145 -1.3445 4.2750
H -1.8081 3.6695 -3.2938
C 0.8430 -2.4765 1.7461
H 4.1517 -1.3112 0.9820
H 1.3442 -2.7857 -0.9087
C -2.8318 3.3492 -3.1186
C 3.5165 -0.6181 0.4143
H 3.4053 0.3039 0.9762
C 0.9247 -0.0739 1.8753
C -2.8854 1.8461 -2.8871
C -0.4852 1.2693 -0.2457
H -2.5555 1.3207 -3.7867
N -0.9723 2.0454 -1.2859
C 0.7062 1.7345 0.4548
H -0.2312 0.8172 3.4211
C 2.3302 -2.4121 -0.6393
N 2.2074 -1.2005 0.1412
C 1.3543 -1.2708 1.2609
C -2.0295 1.4229 -1.7398
H -3.4397 3.6220 -3.9792
C -1.2822 0.1602 -0.0783
H 1.1452 -3.4065 1.2882
N -2.2552 0.2749 -1.0343